## Conformers (calculated, gas phase, atoms numbered as in the SMILES, hydrogens last, ±0.4 kJ/mol)

### O=C(N[C@H]1C[C@H]2CCC[C@H]21)[C@H]1CCC[C@H]2OCN(C(F)(F)F)[C@@H]21

| conformer | shape | energy above the lowest (kJ/mol) |
| --- | --- | --- |
| 1 | O1-C2-N3-C4 -8°; C2-N3-C4-C5 140°; O1-C2-C11-C12 -41°; C17-N18-C19-F20 57°; C2 on C11 equatorial; O16 on C15 equatorial; N18 on C23 equatorial | 0.00 |
| 2 | O1-C2-N3-C4 -1°; C2-N3-C4-C5 -177°; O1-C2-C11-C12 -62°; C17-N18-C19-F20 -61°; C2 on C11 equatorial; O16 on C15 equatorial; N18 on C23 equatorial | 6.07 |
| 3 | O1-C2-N3-C4 5°; C2-N3-C4-C5 177°; O1-C2-C11-C12 56°; C17-N18-C19-F20 60°; C2 on C11 equatorial; O16 on C15 equatorial; N18 on C23 equatorial; hydrogen bond N3-H···N18 2.25 Å | 7.52 |
| 4 | O1-C2-N3-C4 -8°; C2-N3-C4-C5 147°; O1-C2-C11-C12 -38°; C17-N18-C19-F20 57°; C2 on C11 equatorial; O16 on C15 equatorial; N18 on C23 equatorial | 8.21 |

### O=C(N[C@H]1C[C@H]2CCC[C@@H]21)[C@H]1CCC[C@H]2OCN(C(F)(F)F)[C@@H]21

| conformer | shape | energy above the lowest (kJ/mol) |
| --- | --- | --- |
| 1 | O1-C2-N3-C4 -11°; C2-N3-C4-C5 141°; O1-C2-C11-C12 -33°; C17-N18-C19-F20 54°; C2 on C11 equatorial; O16 on C15 equatorial; N18 on C23 equatorial | 0.00 |
| 2 | O1-C2-N3-C4 -11°; C2-N3-C4-C5 135°; O1-C2-C11-C12 -34°; C17-N18-C19-F20 -64°; C2 on C11 equatorial; O16 on C15 equatorial; N18 on C23 equatorial | 0.18 |
| 3 | O1-C2-N3-C4 -9°; C2-N3-C4-C5 158°; O1-C2-C11-C12 -30°; C17-N18-C19-F20 173°; C2 on C11 equatorial; O16 on C15 equatorial; N18 on C23 equatorial | 0.18 |
| 4 | O1-C2-N3-C4 -3°; C2-N3-C4-C5 87°; O1-C2-C11-C12 -72°; C17-N18-C19-F20 56°; C2 on C11 equatorial; O16 on C15 equatorial; N18 on C23 equatorial | 11.20 |

### O=C(N[C@H]1C[C@@H]2CCC[C@H]21)[C@H]1CCC[C@@H]2OCN(C(F)(F)F)[C@@H]21

| conformer | shape | energy above the lowest (kJ/mol) |
| --- | --- | --- |
| 1 | O1-C2-N3-C4 -12°; C2-N3-C4-C5 91°; O1-C2-C11-C12 -19°; C17-N18-C19-F20 -56°; C2 on C11 equatorial; O16 on C15 axial; N18 on C23 equatorial | 0.00 |
| 2 | O1-C2-N3-C4 -11°; C2-N3-C4-C5 82°; O1-C2-C11-C12 -29°; C17-N18-C19-F20 -174°; C2 on C11 equatorial; O16 on C15 axial; N18 on C23 equatorial | 0.08 |
| 3 | O1-C2-N3-C4 0°; C2-N3-C4-C5 -169°; O1-C2-C11-C12 -84°; C17-N18-C19-F20 -60°; C2 on C11 axial; O16 on C15 equatorial; N18 on C23 axial | 9.53 |
| 4 | O1-C2-N3-C4 -179°; C2-N3-C4-C5 76°; O1-C2-C11-C12 -72°; C17-N18-C19-F20 -54°; C2 on C11 equatorial; O16 on C15 axial; N18 on C23 equatorial | 9.63 |
| 5 | O1-C2-N3-C4 -3°; C2-N3-C4-C5 80°; O1-C2-C11-C12 92°; C17-N18-C19-F20 63°; C2 on C11 equatorial; O16 on C15 axial; N18 on C23 equatorial | 14.39 |

### O=C(N[C@H]1C[C@H]2CCC[C@H]21)[C@H]1SCCC[C@H]2OCS[C@@H]21

| conformer | shape | energy above the lowest (kJ/mol) |
| --- | --- | --- |
| 1 | O1-C2-N3-C4 -1°; C2-N3-C4-C5 179°; O1-C2-C11-S12 -80° | 0.00 |
| 2 | O1-C2-N3-C4 -2°; C2-N3-C4-C5 172°; O1-C2-C11-S12 -83° | 0.35 |
| 3 | O1-C2-N3-C4 8°; C2-N3-C4-C5 71°; O1-C2-C11-S12 -88° | 5.21 |
| 4 | O1-C2-N3-C4 -4°; C2-N3-C4-C5 -169°; O1-C2-C11-S12 -76° | 10.10 |
| 5 | O1-C2-N3-C4 9°; C2-N3-C4-C5 68°; O1-C2-C11-S12 -90° | 13.32 |

### O=C(N[C@H]1C[C@H]2CCC[C@@H]2CCN1)[C@H]1CCSCN1

| conformer | shape | energy above the lowest (kJ/mol) |
| --- | --- | --- |
| 1 | O1-C2-N3-C4 0°; C2-N3-C4-C5 170°; O1-C2-C14-C15 -169°; C2 on C14 equatorial | 0.00 |
| 2 | O1-C2-N3-C4 0°; C2-N3-C4-C5 94°; O1-C2-C14-C15 79°; C2 on C14 equatorial | 1.66 |
| 3 | O1-C2-N3-C4 -8°; C2-N3-C4-C5 74°; O1-C2-C14-C15 -167°; C2 on C14 equatorial | 14.36 |
| 4 | O1-C2-N3-C4 -8°; C2-N3-C4-C5 77°; O1-C2-C14-C15 67° | 14.66 |

### O=C(N[C@H]1C[C@H]2CCC[C@H]2CS1)c1ccsn1

| conformer | shape | energy above the lowest (kJ/mol) |
| --- | --- | --- |
| 1 | O1-C2-N3-C4 -5°; C2-N3-C4-C5 136°; O1-C2-C13-C14 -1°; N3 on C4 equatorial; C7 on C6 equatorial; C9 on C10 axial | 0.00 |
| 2 | O1-C2-N3-C4 -2°; C2-N3-C4-C5 89°; O1-C2-C13-C14 1° | 2.34 |
| 3 | O1-C2-N3-C4 -1°; C2-N3-C4-C5 85°; O1-C2-C13-C14 2° | 4.47 |
| 4 | O1-C2-N3-C4 7°; C2-N3-C4-C5 -65°; O1-C2-C13-C14 1° | 5.24 |